Calculated forces (eV/Å, ±0.009) and positions (Å), a distorted molecule. Atoms in the order of the SMILES, hydrogens last

**NC(=O)[C@@H](Br)Cc1ccc(Cl)cc1**

Energy above the relaxed shape: 0.414 eV

22
forces, positions
N 1.979 -0.492 -2.059 -2.604 0.938 -0.652
C -1.004 1.093 1.170 -1.604 0.751 -1.586
O -0.003 -0.807 -0.711 -1.701 -0.006 -2.513
C -0.244 -1.015 0.501 -0.333 1.605 -1.485
Br 0.170 0.666 0.545 -0.414 2.891 -0.077
C -0.209 -0.391 0.846 0.883 0.688 -1.350
C 1.560 3.178 -1.412 0.867 -0.183 -0.073
C -2.735 -4.197 -0.208 0.213 -1.337 -0.062
C 0.577 1.230 -1.201 0.136 -2.165 1.099
C -0.932 -1.884 1.168 0.828 -1.696 2.191
Cl -0.023 -0.001 -0.057 0.819 -2.658 3.652
C 1.502 2.375 -0.919 1.488 -0.521 2.223
C -0.328 0.042 0.586 1.556 0.251 1.055
H -0.991 -0.634 0.038 -3.388 0.356 -0.725
H -0.017 0.869 1.281 -2.458 1.556 0.083
H 0.038 0.361 -0.646 -0.267 2.171 -2.386
H 0.148 0.141 -0.023 1.787 1.283 -1.373
H 0.114 -0.268 -0.152 0.852 0.066 -2.235
H 0.693 0.558 0.894 -0.343 -1.707 -0.967
H -0.086 -0.056 -0.073 -0.380 -3.107 1.121
H -0.134 -0.312 0.312 2.032 -0.149 3.075
H -0.074 -0.455 0.119 2.063 1.219 1.036